Isomers, calculated (isolated molecules, 298.15 K):

C14H16O (±1 kJ/mol):

isomer	relative enthalpy (kJ/mol)
Cc1ccc([C@@H]2C=C[C@H](CO)C=C2)cc1	0
Cc1ccc([C@@H]2C=C[C@@H](CO)C=C2)cc1	3

C4H7BO5S (±2 kJ/mol):

isomer	relative enthalpy (kJ/mol)
O=C(O)CC(=O)SCB(O)O	0
O=C(O)CC(=S)OCB(O)O	40
CS(=O)(=O)CC(=C=O)B(O)O	122

C10H20N4O4 (±1.2 kJ/mol):

isomer	relative enthalpy (kJ/mol)
COC(=O)[C@]12NCNC[C@H]1N[C@H]2[C@@H](O)[C@@H](O)CN	0
COC(=O)[C@]12NCNC[C@H]1N[C@@H]2[C@H](O)[C@H](O)CN	9
COC(=O)[C@]12NCNC[C@H]1N[C@H]2[C@H](O)[C@@H](O)CN	16
COC(=O)[C@]12NCNC[C@@H]1N[C@H]2[C@H](O)[C@H](O)CN	82

C7H11NO2 (±0.8 kJ/mol):

isomer	relative enthalpy (kJ/mol)
C=CC[C@H]1C(=O)N[C@@H]1CO	0
C=CC[C@H]1C(=O)N[C@H]1CO	7

C10H15NO2 (±2 kJ/mol):

isomer	relative enthalpy (kJ/mol)
Cc1ccc(C[C@](N)(O)CO)cc1	0
COC(=O)CC(C)(C)n1cccc1	30
COc1ccc(CO)c(C(C)C)n1	51
CC(=O)N[C@@H]1C=C[C@H](CCO)C=C1	77
C=C/C=C(\C(=O)C(N)=O)C(C)(C)C	81
CCC(OC)(OC)c1ccncc1	105
CCO[C@H]1CCCc2cnoc2C1	180
C=C[C@H](N/C=C/C1CCC1)C(=O)O	181

C9H15NO3 (±2 kJ/mol):

isomer	relative enthalpy (kJ/mol)
CC(=O)O[C@H]1C[C@@H](CN)CCC1=O	0
CN(C)[C@H]1CCC(=O)[C@H](C(=O)O)C1	19
COC(=O)[C@H]1C[C@@H](CN)CCC1=O	19
CO[C@H]1C[C@H](NC(C)=O)CCC1=O	32
CC(C)[C@H]1C[C@H]([N+](=O)[O-])CCC1=O	258
CC(C)[C@H]1CCC(=O)[C@H]([N+](=O)[O-])C1	275

C7H15NO (±0.8 kJ/mol):

isomer	relative enthalpy (kJ/mol)
CO[C@@H]1CC[C@@H](N)CC1	0
CO[C@@H]1CC[C@H](N)CC1	1

C10H16O4 (±1 kJ/mol):

isomer	relative enthalpy (kJ/mol)
C=C[C@H](OC/C=C/COC)OC(C)=O	0
C=C[C@H](OC/C=C\COC)OC(C)=O	5